Electron affinities of radicals (calculated, gas phase, 298.15 K, from a machine-learned potential, ±0.02 eV):

radical	anion	electron affinity (eV)
CC(C)c1cccc(C(=O)O[CH]C(N)=O)c1	CC(C)c1cccc(C(=O)O[CH-]C(N)=O)c1	1.753
C#CCNC(=O)O[CH]C(=O)O	C#CCNC(=O)O[CH-]C(=O)O	1.806
[CH2]C(=O)c1ccc(CO)s1	[CH2-]C(=O)c1ccc(CO)s1	2.278
CC(C)(C)OC(=O)Cc1ocnc1[CH]C(=O)c1cocn1	CC(C)(C)OC(=O)Cc1ocnc1[CH-]C(=O)c1cocn1	2.362
[CH2]S(=O)(=O)C=CC(=C)c1ccccc1	C=C(C=CS([CH2-])(=O)=O)c1ccccc1	2.420
C[Si](C)(C)C1=CC=C[N]1	C[Si](C)(C)c1ccc[n-]1	2.421
CC(C)(C)OC(=O)[CH]c1ocnc1CC(=O)c1cocn1	CC(C)(C)OC(=O)[CH-]c1ocnc1CC(=O)c1cocn1	2.440
CC(=O)c1ccc(C[O])s1	CC(=O)c1ccc(C[O-])s1	2.528
CC(C)c1cccc(C(=O)OCC([NH])=O)c1	CC(C)c1cccc(C(=O)OCC([NH-])=O)c1	3.267
[C]#CCNC(=O)OCC(=O)O	[C-]#CCNC(=O)OCC(=O)O	3.675
C#CC[N]C(=O)OCC(=O)O	C#CC[N-]C(=O)OCC(=O)O	3.733
C#CCNC(=O)OCC([O])=O	C#CCNC(=O)OCC(=O)[O-]	3.931